# Geometry and vibrations, calculated (isolated molecules, Å, at the energy minimum)

## C=CCCC[C@@H](C)Br, C7H13Br

Vibrational wavenumbers, cm⁻¹: 35, 65, 92, 157, 191, 249, 275, 294, 361, 379, 433, 508, 551, 647, 772, 855, 899, 927, 935, 978, 984, 1024, 1036, 1087, 1094, 1150, 1156, 1192, 1244, 1268, 1310, 1320, 1338, 1362, 1394, 1411, 1416, 1460, 1473, 1490, 1494, 1501, 1503, 1693, 3020, 3033, 3036, 3039, 3071, 3077, 3094, 3108, 3121, 3132, 3141, 3141, 3232
Zero-point energy: 116.1 kcal/mol
Entropy at 298.15 K (vibrations below 60 cm^-1 counted as 60): 417.7 J/(mol K)
Rotational constants (GHz): 2.174, 0.705, 0.640

21
C7H13Br
H 0.5661 -1.8157 -0.2374
H -2.5725 1.6867 1.3366
H 2.4409 0.3305 -1.4141
C 2.0455 -0.3445 -0.6605
H -1.1173 -1.0071 -1.8587
C -1.7151 1.1628 1.7564
C 2.6126 -0.3674 0.5449
H 3.4585 0.2605 0.7843
C -0.8202 0.6686 -0.5470
C -1.2213 0.1005 0.7998
H 1.1762 -1.8531 -1.8773
C -0.3056 -0.3411 -1.5658
Br -2.6352 -1.2489 0.5749
H -0.4039 -0.4624 1.2424
C 0.8744 -1.1810 -1.0705
H -1.6698 1.2127 -0.9647
H -0.9156 1.8862 1.9272
H -0.0383 1.4064 -0.3401
H -0.0032 0.2035 -2.4632
H 2.2488 -1.0287 1.3215
H -2.0048 0.7316 2.7114

## C=CCCC[C@@H](N)Br, C6H12BrN

Vibrational wavenumbers, cm⁻¹: 45, 48, 94, 160, 205, 220, 281, 325, 368, 419, 439, 472, 630, 658, 767, 812, 865, 920, 922, 937, 984, 1018, 1032, 1091, 1118, 1153, 1183, 1229, 1242, 1284, 1321, 1337, 1351, 1377, 1393, 1441, 1460, 1483, 1490, 1500, 1672, 1694, 3033, 3037, 3051, 3078, 3092, 3112, 3134, 3142, 3147, 3233, 3528, 3622
Zero-point energy: 109.6 kcal/mol
Entropy at 298.15 K (vibrations below 60 cm^-1 counted as 60): 417.3 J/(mol K)
Rotational constants (GHz): 2.168, 0.661, 0.571

20
C6H12BrN
H -2.2772 0.3347 -0.1968
H -1.6432 -1.0221 2.0137
H 2.1644 0.7016 -2.2853
H 0.3776 -1.5905 3.2226
H 1.5520 0.1851 -0.0805
C -0.8526 -1.2696 -0.0288
H -1.3425 0.0444 -1.6541
H 0.0999 -1.5695 -0.4696
H 1.2732 -1.8704 1.6315
H -0.3510 1.3704 0.9178
Br 2.1747 2.5707 0.1073
N 1.2093 0.8475 -1.9955
C -1.2769 0.0988 -0.5678
C -0.7464 -1.2924 1.4637
C -0.3449 1.2412 -0.1635
C 0.3583 -1.5974 2.1426
H -1.5914 -2.0072 -0.3512
C 1.0854 1.0133 -0.6022
H 0.8282 1.6329 -2.5044
H -0.6969 2.1786 -0.5993